Torsional energies (calculated, isolated molecules, the rest relaxed at each angle, atoms numbered as in the SMILES, hydrogens last, ±0.004 eV)

c1ccc(Oc2cnc[nH]2)cc1:

C3-C4-O5-C6 angle (degrees)	energy (eV)
-120	0.038
-60	0.037
0	0.000
60	0.037
120	0.038
180	0.000

O=C(Br)CBr:

O1-C2-C4-Br5 angle (degrees)	energy (eV)
-120	0.042
-60	0.084
0	0.000
60	0.084
120	0.042
180	0.139

O=C1C=CC[C@@H]([N+](=O)[O-])C1:

C5-C6-N7-O8 angle (degrees)	energy (eV)
-120	0.000
-60	0.012
0	0.023
60	0.000
120	0.013
180	0.023

Br/C=C/c1cccs1:

C2-C3-C4-C5 angle (degrees)	energy (eV)
-120	0.116
-60	0.108
0	0.050
60	0.108
120	0.116
180	0.000

N#Cc1ccc(-c2ncccn2)cc1:

C5-C6-C7-N8 angle (degrees)	energy (eV)
-120	0.180
-60	0.182
0	0.000
60	0.182
120	0.180
180	0.000